Enthalpies of homolysis (calculated, gas phase, 298.15 K, ±0.6 kcal/mol)

**C=Cc1cnccc1F**

bond	radicals formed	enthalpy of homolysis (kcal/mol)
C-C	[CH]=C + Fc1[c]cncc1	118.2
C-F	C=Cc1[c]ccnc1 + [F]	125.1
C-H	[CH]=Cc1cnccc1F + [H]	111.1
C-H	C=[C]c1cnccc1F + [H]	103.9
C-H	C=Cc1[c]nccc1F + [H]	106.5
C-H	C=Cc1cn[c]cc1F + [H]	108.1
C-H	C=Cc1cnc[c]c1F + [H]	115.6

**C=Cc1cnccc1S(C)(=O)=O**

bond	radicals formed	enthalpy of homolysis (kcal/mol)
C-C	[CH]=C + CS(=O)(=O)c1[c]cncc1	117.1
C-S	C=Cc1[c]ccnc1 + C[S](=O)=O	78.9
C-S	C=Cc1cnccc1[S](=O)=O + [CH3]	73.0
C-H	[CH]=Cc1cnccc1S(C)(=O)=O + [H]	111.4
C-H	C=[C]c1cnccc1S(C)(=O)=O + [H]	102.4
C-H	C=Cc1[c]nccc1S(C)(=O)=O + [H]	107.0
C-H	C=Cc1cn[c]cc1S(C)(=O)=O + [H]	108.3
C-H	C=Cc1cnc[c]c1S(C)(=O)=O + [H]	115.4
C-H	[CH2]S(=O)(=O)c1ccncc1C=C + [H]	104.6

**C=Cc1cnccc1SC**

bond	radicals formed	enthalpy of homolysis (kcal/mol)
C-C	[CH]=C + CSc1[c]cncc1	115.4
C-S	C=Cc1[c]ccnc1 + C[S]	85.8
C-S	C=Cc1cnccc1[S] + [CH3]	70.7
C-H	[CH]=Cc1cnccc1SC + [H]	111.3
C-H	C=[C]c1cnccc1SC + [H]	101.8
C-H	C=Cc1[c]nccc1SC + [H]	106.6
C-H	C=Cc1cn[c]cc1SC + [H]	107.3
C-H	C=Cc1cnc[c]c1SC + [H]	112.3
C-H	[CH2]Sc1ccncc1C=C + [H]	96.3

**CC(=O)Nc1ccncc1C(=O)O**

bond	radicals formed	enthalpy of homolysis (kcal/mol)
C-C	[CH3] + O=[C]Nc1ccncc1C(=O)O	89.5
C-N	C[C]=O + [NH]c1ccncc1C(=O)O	90.7
C-N	CC([NH])=O + O=C(O)c1[c]ccnc1	115.7
C-C	CC(=O)Nc1[c]cncc1 + O=[C]O	110.7
C-O	CC(=O)Nc1ccncc1[C]=O + [OH]	109.9
C-H	[CH2]C(=O)Nc1ccncc1C(=O)O + [H]	97.8
N-H	CC(=O)[N]c1ccncc1C(=O)O + [H]	108.4
C-H	CC(=O)Nc1[c]cncc1C(=O)O + [H]	113.6
C-H	CC(=O)Nc1c[c]ncc1C(=O)O + [H]	108.0
C-H	CC(=O)Nc1ccn[c]c1C(=O)O + [H]	107.6
O-H	CC(=O)Nc1ccncc1C([O])=O + [H]	112.2

**CC(=O)Nc1ccncc1C(C)=O**

bond	radicals formed	enthalpy of homolysis (kcal/mol)
C-C	[CH3] + CC(=O)c1cnccc1N[C]=O	89.5
C-N	C[C]=O + CC(=O)c1cnccc1[NH]	91.7
C-N	CC([NH])=O + CC(=O)c1[c]ccnc1	114.5
C-C	CC(=O)Nc1[c]cncc1 + C[C]=O	102.6
C-C	CC(=O)Nc1ccncc1[C]=O + [CH3]	86.2
C-H	[CH2]C(=O)Nc1ccncc1C(C)=O + [H]	97.7
N-H	CC(=O)[N]c1ccncc1C(C)=O + [H]	107.4
C-H	CC(=O)Nc1[c]cncc1C(C)=O + [H]	113.4
C-H	CC(=O)Nc1c[c]ncc1C(C)=O + [H]	108.1
C-H	CC(=O)Nc1ccn[c]c1C(C)=O + [H]	105.2
C-H	[CH2]C(=O)c1cnccc1NC(C)=O + [H]	97.1

**CC(=O)Nc1ccncc1C(C)C**

bond	radicals formed	enthalpy of homolysis (kcal/mol)
C-C	[CH3] + CC(C)c1cnccc1N[C]=O	88.1
C-N	C[C]=O + CC(C)c1cnccc1[NH]	84.4
C-N	CC([NH])=O + CC(C)c1[c]ccnc1	107.9
C-C	CC(=O)Nc1[c]cncc1 + C[CH]C	100.1
C-C	C[CH]c1cnccc1NC(C)=O + [CH3]	76.4
C-H	[CH2]C(=O)Nc1ccncc1C(C)C + [H]	97.9
N-H	CC(=O)[N]c1ccncc1C(C)C + [H]	98.2
C-H	CC(=O)Nc1[c]cncc1C(C)C + [H]	113.3
C-H	CC(=O)Nc1c[c]ncc1C(C)C + [H]	107.7
C-H	CC(=O)Nc1ccn[c]c1C(C)C + [H]	105.7
C-H	C[C](C)c1cnccc1NC(C)=O + [H]	89.5
C-H	[CH2]C(C)c1cnccc1NC(C)=O + [H]	99.8